## Conformers of CCC[Si@](C)(CS(=O)(=O)c1cnnn1CN)[C@]1(Cl)CS[C@@H](O)N1, computed (gas phase, atoms numbered as in the SMILES, hydrogens last, ±0.4 kJ/mol)

| conformer | shape | relative energy (kJ/mol) |
| --- | --- | --- |
| 1 | C1-C2-C3-Si4 103°; C2-C3-Si4-C5 170°; C3-Si4-C6-S7 161°; Si4-C6-S7-O8 60°; C6-S7-C10-C11 102°; hydrogen bond N23-H···O8 1.95 Å | 0.00 |
| 2 | C1-C2-C3-Si4 180°; C2-C3-Si4-C5 55°; C3-Si4-C6-S7 168°; Si4-C6-S7-O8 -79°; C6-S7-C10-C11 100°; hydrogen bond N23-H···O9 1.94 Å | 0.13 |
| 3 | C1-C2-C3-Si4 -82°; C2-C3-Si4-C5 53°; C3-Si4-C6-S7 144°; Si4-C6-S7-O8 62°; C6-S7-C10-C11 -96°; hydrogen bond N16-H···O9 2.28 Å | 5.72 |
| 4 | C1-C2-C3-Si4 176°; C2-C3-Si4-C5 33°; C3-Si4-C6-S7 50°; Si4-C6-S7-O8 60°; C6-S7-C10-C11 99°; hydrogen bond N16-H···O8 2.27 Å | 27.99 |
| 5 | C1-C2-C3-Si4 -75°; C2-C3-Si4-C5 8°; C3-Si4-C6-S7 80°; Si4-C6-S7-O8 80°; C6-S7-C10-C11 5°; hydrogen bond N16-H···O8 2.30 Å | 37.52 |